Conformers of CN(C)[C@@H](CO)CCC(=O)O, computed (gas phase, atoms numbered as in the SMILES, hydrogens last, from a machine-learned potential, ±0.1 kcal/mol)

conformer: shape | energy above the lowest (kcal/mol)
1: C1-N2-C4-C5 -41°; N2-C4-C5-O6 -56°; C4-C5-O6-H21 -177°; N2-C4-C7-C8 66°; C4-C7-C8-C9 -93°; hydrogen bond O11-H···N2 1.69 Å | 0.00
2: C1-N2-C4-C5 -66°; N2-C4-C5-O6 70°; C4-C5-O6-H21 174°; N2-C4-C7-C8 43°; C4-C7-C8-C9 52°; hydrogen bond O11-H···N2 1.81 Å | 0.42
3: C1-N2-C4-C5 -41°; N2-C4-C5-O6 -54°; C4-C5-O6-H21 -74°; N2-C4-C7-C8 66°; C4-C7-C8-C9 -92°; hydrogen bond O11-H···N2 1.69 Å | 0.63
4: C1-N2-C4-C5 87°; N2-C4-C5-O6 -60°; C4-C5-O6-H21 180°; N2-C4-C7-C8 52°; C4-C7-C8-C9 -78° | 0.64
5: C1-N2-C4-C5 174°; N2-C4-C5-O6 48°; C4-C5-O6-H21 -23°; N2-C4-C7-C8 -65°; C4-C7-C8-C9 70°; hydrogen bond O6-H···N2 2.25 Å | 0.73